# Bond strengths, calculated (gas phase, 298.15 K, some bonds left out, machine-learned potential, ±0.02 eV)

## CS(=O)C(Cl)CB(O)O

{"bond": "O-H", "radicals_formed": "CS(=O)C(Cl)CB([O])O + hydrogen atom ([H])", "bond_dissociation_enthalpy_ev": 5.131}
{"bond": "C-B", "radicals_formed": "[CH2]C(Cl)S(C)=O + O[B]O", "bond_dissociation_enthalpy_ev": 4.687}
{"bond": "C-H", "radicals_formed": "[CH2]S(=O)C(Cl)CB(O)O + hydrogen atom ([H])", "bond_dissociation_enthalpy_ev": 4.558}
{"bond": "C-H", "radicals_formed": "CS(=O)C(Cl)[CH]B(O)O + hydrogen atom ([H])", "bond_dissociation_enthalpy_ev": 4.113}
{"bond": "C-H", "radicals_formed": "CS(=O)[C](Cl)CB(O)O + hydrogen atom ([H])", "bond_dissociation_enthalpy_ev": 4.081}
{"bond": "C-C", "radicals_formed": "CS(=O)[CH]Cl + [CH2]B(O)O", "bond_dissociation_enthalpy_ev": 3.891}
{"bond": "C-Cl", "radicals_formed": "CS(=O)[CH]CB(O)O + chlorine atom ([Cl])", "bond_dissociation_enthalpy_ev": 3.435}
{"bond": "C-S", "radicals_formed": "methyl radical ([CH3]) + O=[S]C(Cl)CB(O)O", "bond_dissociation_enthalpy_ev": 2.553}
{"bond": "C-S", "radicals_formed": "C[S]=O + OB(O)C[CH]Cl", "bond_dissociation_enthalpy_ev": 2.331}

## CC(=O)NCC(CO)C(F)F

{"bond": "C-F", "radicals_formed": "CC(=O)NCC([CH]F)CO + fluorine atom ([F])", "bond_dissociation_enthalpy_ev": 5.366}
{"bond": "N-H", "radicals_formed": "CC(=O)[N]CC(CO)C(F)F + hydrogen atom ([H])", "bond_dissociation_enthalpy_ev": 4.786}
{"bond": "O-H", "radicals_formed": "CC(=O)NCC(C[O])C(F)F + hydrogen atom ([H])", "bond_dissociation_enthalpy_ev": 4.757}
{"bond": "C-H", "radicals_formed": "[CH2]C(=O)NCC(CO)C(F)F + hydrogen atom ([H])", "bond_dissociation_enthalpy_ev": 4.389}
{"bond": "C-H", "radicals_formed": "CC(=O)NCC(CO)[C](F)F + hydrogen atom ([H])", "bond_dissociation_enthalpy_ev": 4.365}
{"bond": "C-N", "radicals_formed": "CC([NH])=O + [CH2]C(CO)C(F)F", "bond_dissociation_enthalpy_ev": 4.330}
{"bond": "C-N", "radicals_formed": "acetyl radical (C[C]=O) + [NH]CC(CO)C(F)F", "bond_dissociation_enthalpy_ev": 4.315}
{"bond": "C-H", "radicals_formed": "CC(=O)NC[C](CO)C(F)F + hydrogen atom ([H])", "bond_dissociation_enthalpy_ev": 4.296}
{"bond": "C-O", "radicals_formed": "[CH2]C(CNC(C)=O)C(F)F + hydroxyl radical ([OH])", "bond_dissociation_enthalpy_ev": 4.271}
{"bond": "C-H", "radicals_formed": "CC(=O)N[CH]C(CO)C(F)F + hydrogen atom ([H])", "bond_dissociation_enthalpy_ev": 4.161}
{"bond": "C-C", "radicals_formed": "CC(=O)NC[CH]CO + F[CH]F", "bond_dissociation_enthalpy_ev": 4.132}
{"bond": "C-H", "radicals_formed": "CC(=O)NCC([CH]O)C(F)F + hydrogen atom ([H])", "bond_dissociation_enthalpy_ev": 4.131}
{"bond": "C-C", "radicals_formed": "CC(=O)NC[CH]C(F)F + [CH2]O", "bond_dissociation_enthalpy_ev": 3.977}
{"bond": "C-C", "radicals_formed": "methyl radical ([CH3]) + O=[C]NCC(CO)C(F)F", "bond_dissociation_enthalpy_ev": 3.907}
{"bond": "C-C", "radicals_formed": "[CH2]NC(C)=O + OC[CH]C(F)F", "bond_dissociation_enthalpy_ev": 3.854}